## Computed reaction enthalpies from bond strengths (isolated molecules, 298.15 K, bond dissociation enthalpies in kJ/mol, ±2 kJ/mol)

NN1CC(C(=O)O)CC1=O + methane (C) -> CN1CC(C(=O)O)CC1=O + ammonia (N): ΔH -86.1 kJ/mol
  broken: N-N in NN1CC(C(=O)O)CC1=O 317.9, C-H in methane (C) 438.0
  formed: N-C in CN1CC(C(=O)O)CC1=O 393.4, N-H in ammonia (N) 448.6

NN1CC(C(F)(F)F)CC1=O + chlorine (ClCl) -> NN1C(=O)CC(C(F)(F)F)C1Cl + hydrogen chloride (Cl): ΔH -129.8 kJ/mol
  broken: C-H in NN1CC(C(F)(F)F)CC1=O 390.0, Cl-Cl in chlorine (ClCl) 242.0
  formed: C-Cl in NN1C(=O)CC(C(F)(F)F)C1Cl 330.7, H-Cl in hydrogen chloride (Cl) 431.1

NN1CC(Cl)CC1=O + chlorine (ClCl) -> NN1C(=O)CC(Cl)C1Cl + hydrogen chloride (Cl): ΔH -135.5 kJ/mol
  broken: C-H in NN1CC(Cl)CC1=O 379.8, Cl-Cl in chlorine (ClCl) 242.0
  formed: C-Cl in NN1C(=O)CC(Cl)C1Cl 326.2, H-Cl in hydrogen chloride (Cl) 431.1

NN1CC(S)CC1=O + chlorine (ClCl) -> NN1CC(S)C(Cl)C1=O + hydrogen chloride (Cl): ΔH -112.1 kJ/mol
  broken: C-H in NN1CC(S)CC1=O 394.0, Cl-Cl in chlorine (ClCl) 242.0
  formed: C-Cl in NN1CC(S)C(Cl)C1=O 317.0, H-Cl in hydrogen chloride (Cl) 431.1